## Isomers (computed, isolated molecules, 298.15 K)

### C8H7ClF3NO2S (±3 kJ/mol)

isomer	enthalpy above the lowest of these (kJ/mol)
O=S(=O)(NCCl)c1cccc(C(F)(F)F)c1	0
O=S(=O)(NCC(F)(F)F)c1cccc(Cl)c1	1

### C9H11N2O3P (±3 kJ/mol)

isomer	enthalpy above the lowest of these (kJ/mol)
CC(=O)N[P@H]Cc1ccc([N+](=O)[O-])cc1	0
CC(=O)NC[P@H]c1ccc([N+](=O)[O-])cc1	53
CC[P@](C)c1cnc(C=O)cc1[N+](=O)[O-]	124

### C7H10O3S (±0.9 kJ/mol)

isomer	enthalpy above the lowest of these (kJ/mol)
C=C[C@H]1C(=O)OC[C@@H]1[S@](C)=O	0
C=C[C@H]1C(=O)OC[C@@H]1[S@@](C)=O	0
C=C[C@H]1C(=O)OC[C@H]1[S@](C)=O	5
C=C[C@H]1C(=O)OC[C@H]1[S@@](C)=O	8

### C7H8N2O (±0.8 kJ/mol)

isomer	enthalpy above the lowest of these (kJ/mol)
CC(=O)N/C=C/C=C\C#N	0
CC(=O)N/C=C/C=C/C#N	5
CC(=O)N/C=C\C=C\C#N	9
CC(=O)N/C=C\C=C/C#N	9

### C8H12O4 (±0.9 kJ/mol)

isomer	enthalpy above the lowest of these (kJ/mol)
CC#CC[C@H](O)[C@H](O)CC(=O)O	0
CC#CC[C@H](O)[C@@H](O)CC(=O)O	5

### C7H8O3S (±2 kJ/mol)

isomer	enthalpy above the lowest of these (kJ/mol)
O=C(O)COCc1cccs1	0
methylsulfonyloxybenzene, CS(=O)(=O)Oc1ccccc1	2

### C9H19O4P (±1 kJ/mol)

isomer	enthalpy above the lowest of these (kJ/mol)
CO[C@H]1CCC[C@H](P(=O)(OC)OC)C1	0
CO[C@H]1CCC[C@@H](P(=O)(OC)OC)C1	2

### C6H9NO4S (±2 kJ/mol)

isomer	enthalpy above the lowest of these (kJ/mol)
COC(=O)CC(=S)OCC(N)=O	0
COC(=O)/C=C/C=N/S(C)(=O)=O	132
C#CCNS(=O)(=O)COC(C)=O	225